## Reaction enthalpies from bond strengths (computed, gas phase, 298.15 K, bond dissociation enthalpies in kJ/mol, ±2 kJ/mol)

CC(=O)c1cc(C=O)no1 + hydrogen peroxide (OO) -> water (O) + CC(=O)c1cc(C(=O)O)no1; broken H-C in CC(=O)c1cc(C=O)no1 389, O-O in hydrogen peroxide (OO) 210; formed H-O in water (O) 496, C-O in CC(=O)c1cc(C(=O)O)no1 459; ΔH 599 - 955 = -356 kJ/mol